Computed bond strengths (gas phase, 298.15 K, machine-learned potential, ±2 kJ/mol)

CCNc1cccc(O)c1

bond	radicals formed	bond dissociation enthalpy (kJ/mol)
C-C	[CH3] (methyl radical) + [CH2]Nc1cccc(O)c1	340
C-N	[CH2]C (ethyl radical) + [NH]c1cccc(O)c1	305
C-N	CC[NH] + Oc1c[c]ccc1	422
C-O	CCNc1c[c]ccc1 + [OH] (hydroxyl radical)	467
C-H	[CH2]CNc1cccc(O)c1 + [H] (hydrogen atom)	427
C-H	C[CH]Nc1cccc(O)c1 + [H] (hydrogen atom)	380
N-H	CC[N]c1cccc(O)c1 + [H] (hydrogen atom)	371
C-H	CCNc1[c]ccc(O)c1 + [H] (hydrogen atom)	476
C-H	CCNc1c[c]cc(O)c1 + [H] (hydrogen atom)	470
C-H	CCNc1cc[c]c(O)c1 + [H] (hydrogen atom)	479
O-H	CCNc1cccc([O])c1 + [H] (hydrogen atom)	361
C-H	CCNc1[c]c(O)ccc1 + [H] (hydrogen atom)	476

CS(=O)(=O)CC#CCCl

bond	radicals formed	bond dissociation enthalpy (kJ/mol)
C-S	[CH3] (methyl radical) + O=[S](=O)CC#CCCl	307
C-S	C[S](=O)=O + [CH2]C#CCCl	246
C-C	[CH2]S(C)(=O)=O + [C]#CCCl	531
C-C	[C]#CCS(C)(=O)=O + [CH2]Cl	508
C-Cl	[CH2]C#CCS(C)(=O)=O + [Cl] (chlorine atom)	292
C-H	[CH2]S(=O)(=O)CC#CCCl + [H] (hydrogen atom)	438
C-H	CS(=O)(=O)[CH]C#CCCl + [H] (hydrogen atom)	382
C-H	CS(=O)(=O)CC#C[CH]Cl + [H] (hydrogen atom)	365

C=C(C)C=CCC#N

bond	radicals formed	bond dissociation enthalpy (kJ/mol)
C-C	C=[C]C=CCC#N + [CH3] (methyl radical)	390
C-C	C=[C]C + [CH]=CCC#N	481
C-C	[CH]=CC(=C)C + [CH2]C#N	395
C-C	[CH2]C=CC(=C)C + [C]#N	424
C-H	[CH]=C(C)C=CCC#N + [H] (hydrogen atom)	473
C-H	[CH2]C(=C)C=CCC#N + [H] (hydrogen atom)	380
C-H	C=C(C)[C]=CCC#N + [H] (hydrogen atom)	437
C-H	C=C(C)C=[C]CC#N + [H] (hydrogen atom)	463
C-H	C=C(C)C=C[CH]C#N + [H] (hydrogen atom)	324

ONc1cc(F)c(B(O)OC(F)F)nc1C(F)(F)F

bond	radicals formed	bond dissociation enthalpy (kJ/mol)
N-O	[OH] (hydroxyl radical) + [NH]c1cc(F)c(B(O)OC(F)F)nc1C(F)(F)F	226
C-N	[NH]O + OB(OC(F)F)c1nc(C(F)(F)F)[c]cc1F	364
C-F	ONc1c[c]c(B(O)OC(F)F)nc1C(F)(F)F + [F] (fluorine atom)	523
C-B	ONc1cc(F)[c]nc1C(F)(F)F + O[B]OC(F)F	491
B-O	ONc1cc(F)c([B]OC(F)F)nc1C(F)(F)F + [OH] (hydroxyl radical)	641
B-O	O[B]c1nc(C(F)(F)F)c(NO)cc1F + [O]C(F)F	601
C-O	[O]B(O)c1nc(C(F)(F)F)c(NO)cc1F + F[CH]F	442
C-F	ONc1cc(F)c(B(O)O[CH]F)nc1C(F)(F)F + [F] (fluorine atom)	518
C-C	ONc1[c]nc(B(O)OC(F)F)c(F)c1 + F[C](F)F	432
C-F	ONc1cc(F)c(B(O)OC(F)F)nc1[C](F)F + [F] (fluorine atom)	501
O-H	[O]Nc1cc(F)c(B(O)OC(F)F)nc1C(F)(F)F + [H] (hydrogen atom)	313
N-H	O[N]c1cc(F)c(B(O)OC(F)F)nc1C(F)(F)F + [H] (hydrogen atom)	326
C-H	ONc1[c]c(F)c(B(O)OC(F)F)nc1C(F)(F)F + [H] (hydrogen atom)	490
O-H	[O]B(OC(F)F)c1nc(C(F)(F)F)c(NO)cc1F + [H] (hydrogen atom)	498
C-H	ONc1cc(F)c(B(O)O[C](F)F)nc1C(F)(F)F + [H] (hydrogen atom)	439

COC(=O)C1CCC(=O)CC1

bond	radicals formed	bond dissociation enthalpy (kJ/mol)
C-O	[CH3] (methyl radical) + [O]C(=O)C1CCC(=O)CC1	366
C-O	C[O] (methoxy radical) + O=[C]C1CCC(=O)CC1	420
C-C	CO[C]=O + O=C1CC[CH]CC1	387
C-H	[CH2]OC(=O)C1CCC(=O)CC1 + [H] (hydrogen atom)	417
C-H	COC(=O)[C]1CCC(=O)CC1 + [H] (hydrogen atom)	384
C-H	COC(=O)C1[CH]CC(=O)CC1 + [H] (hydrogen atom)	416
C-H	COC(=O)C1C[CH]C(=O)CC1 + [H] (hydrogen atom)	383

N#Cc1cccc(C(=O)CC(=O)O)c1

bond	radicals formed	bond dissociation enthalpy (kJ/mol)
C-C	[C]#N + O=C(O)CC(=O)c1c[c]ccc1	553
C-C	N#Cc1c[c]ccc1 + O=[C]CC(=O)O	411
C-C	N#Cc1cccc([C]=O)c1 + [CH2]C(=O)O	329
C-C	[CH2]C(=O)c1cccc(C#N)c1 + O=[C]O	353
C-O	N#Cc1cccc(C(=O)C[C]=O)c1 + [OH] (hydroxyl radical)	456
C-H	N#Cc1[c]ccc(C(=O)CC(=O)O)c1 + [H] (hydrogen atom)	480
C-H	N#Cc1c[c]cc(C(=O)CC(=O)O)c1 + [H] (hydrogen atom)	475
C-H	N#Cc1cc[c]c(C(=O)CC(=O)O)c1 + [H] (hydrogen atom)	470
C-H	N#Cc1cccc(C(=O)[CH]C(=O)O)c1 + [H] (hydrogen atom)	384
O-H	N#Cc1cccc(C(=O)CC([O])=O)c1 + [H] (hydrogen atom)	464
C-H	N#Cc1[c]c(C(=O)CC(=O)O)ccc1 + [H] (hydrogen atom)	474

NCc1cccc(OCCO)c1

bond	radicals formed	bond dissociation enthalpy (kJ/mol)
C-N	[NH2] (amino radical) + [CH2]c1cccc(OCCO)c1	309
C-C	[CH2]N + OCCOc1c[c]ccc1	399
C-O	NCc1c[c]ccc1 + [O]CCO	429
C-O	NCc1cccc([O])c1 + [CH2]CO	285
C-C	[CH2]Oc1cccc(CN)c1 + [CH2]O	361
C-O	[CH2]COc1cccc(CN)c1 + [OH] (hydroxyl radical)	402
N-H	[NH]Cc1cccc(OCCO)c1 + [H] (hydrogen atom)	422
C-H	N[CH]c1cccc(OCCO)c1 + [H] (hydrogen atom)	337
C-H	NCc1[c]ccc(OCCO)c1 + [H] (hydrogen atom)	475
C-H	NCc1c[c]cc(OCCO)c1 + [H] (hydrogen atom)	471
C-H	NCc1cc[c]c(OCCO)c1 + [H] (hydrogen atom)	474
C-H	NCc1cccc(O[CH]CO)c1 + [H] (hydrogen atom)	407
C-H	NCc1cccc(OC[CH]O)c1 + [H] (hydrogen atom)	400
O-H	NCc1cccc(OCC[O])c1 + [H] (hydrogen atom)	450
C-H	NCc1[c]c(OCCO)ccc1 + [H] (hydrogen atom)	473